Calculated positions (Å), relaxed molecules. Atoms in the order of the SMILES, hydrogens last

C#CC(=O)CCC=O

Double bonds: C3=O4, C7=O8
Triple bond: C1#C2

| atom | x (Å) | y (Å) | z (Å) |
| --- | --- | --- | --- |
| C1 | 2.680 | -1.967 | 0.803 |
| C2 | 1.692 | -1.276 | 0.837 |
| C3 | 0.512 | -0.421 | 0.840 |
| O4 | -0.283 | -0.447 | 1.751 |
| C5 | 0.379 | 0.505 | -0.346 |
| C6 | -0.957 | 1.215 | -0.353 |
| C7 | -2.097 | 0.286 | -0.673 |
| O8 | -1.951 | -0.854 | -1.039 |
| H9 | 3.541 | -2.588 | 0.793 |
| H10 | 1.208 | 1.214 | -0.300 |
| H11 | 0.518 | -0.086 | -1.251 |
| H12 | -0.972 | 2.016 | -1.098 |
| H13 | -1.164 | 1.682 | 0.611 |
| H14 | -3.107 | 0.717 | -0.570 |

O=C(CB(O)O)/N=C/[SiH3]

Double bonds: O1=C2, N7=C8

| atom | x (Å) | y (Å) | z (Å) |
| --- | --- | --- | --- |
| O1 | 0.672 | -1.537 | -0.562 |
| C2 | 0.133 | -0.550 | -0.098 |
| C3 | -1.296 | -0.512 | 0.353 |
| B4 | -1.846 | -1.893 | 0.911 |
| O5 | -2.983 | -1.855 | 1.656 |
| O6 | -1.245 | -3.077 | 0.649 |
| N7 | 0.856 | 0.640 | 0.104 |
| C8 | 1.339 | 1.240 | -0.918 |
| Si9 | 2.376 | 2.794 | -0.708 |
| H10 | -1.890 | -0.271 | -0.536 |
| H11 | -1.454 | 0.308 | 1.050 |
| H12 | -3.253 | -2.736 | 1.926 |
| H13 | -0.452 | -2.935 | 0.113 |
| H14 | 1.143 | 0.834 | -1.919 |
| H15 | 1.693 | 3.906 | -1.395 |
| H16 | 3.681 | 2.567 | -1.353 |
| H17 | 2.529 | 3.077 | 0.726 |

N#C[C@H](Cl)CC(F)F

Triple bond: N1#C2

| atom | x (Å) | y (Å) | z (Å) |
| --- | --- | --- | --- |
| N1 | -1.372 | 0.655 | -2.948 |
| C2 | -0.896 | 0.737 | -1.898 |
| C3 | -0.309 | 0.798 | -0.562 |
| Cl4 | 1.122 | 1.872 | -0.603 |
| C5 | 0.066 | -0.593 | -0.070 |
| C6 | 0.556 | -0.576 | 1.355 |
| F7 | -0.415 | -0.065 | 2.160 |
| F8 | 0.789 | -1.848 | 1.756 |
| H9 | -1.021 | 1.264 | 0.116 |
| H10 | -0.817 | -1.231 | -0.111 |
| H11 | 0.836 | -1.020 | -0.710 |
| H12 | 1.461 | 0.006 | 1.513 |

COP(=O)(OC)c1ccc(-c2ccccc2)o1

Double bond: P3=O4
Aromatic bonds: C7:C8, C7:O17, C8:C9, C9:C10, C10:O17, C11:C12, C11:C16, C12:C13, C13:C14, C14:C15, C15:C16

| atom | x (Å) | y (Å) | z (Å) |
| --- | --- | --- | --- |
| C1 | 2.923 | -0.321 | -2.730 |
| O2 | 3.111 | 0.015 | -1.349 |
| P3 | 2.502 | 1.374 | -0.846 |
| O4 | 2.778 | 2.571 | -1.634 |
| O5 | 3.061 | 1.323 | 0.622 |
| C6 | 2.825 | 2.465 | 1.455 |
| C7 | 0.745 | 1.131 | -0.730 |
| C8 | -0.283 | 1.871 | -1.233 |
| C9 | -1.482 | 1.220 | -0.832 |
| C10 | -1.105 | 0.124 | -0.108 |
| C11 | -1.852 | -0.930 | 0.567 |
| C12 | -1.186 | -1.947 | 1.255 |
| C13 | -1.909 | -2.946 | 1.896 |
| C14 | -3.299 | -2.942 | 1.857 |
| C15 | -3.966 | -1.931 | 1.172 |
| C16 | -3.250 | -0.931 | 0.531 |
| O17 | 0.250 | 0.060 | -0.038 |
| H18 | 3.491 | -1.228 | -2.903 |
| H19 | 3.290 | 0.482 | -3.365 |
| H20 | 1.867 | -0.502 | -2.933 |
| H21 | 3.242 | 3.358 | 0.994 |
| H22 | 3.320 | 2.261 | 2.398 |
| H23 | 1.757 | 2.598 | 1.621 |
| H24 | -0.169 | 2.767 | -1.816 |
| H25 | -2.491 | 1.523 | -1.051 |
| H26 | -0.107 | -1.949 | 1.284 |
| H27 | -1.384 | -3.728 | 2.425 |
| H28 | -3.858 | -3.719 | 2.356 |
| H29 | -5.046 | -1.921 | 1.138 |
| H30 | -3.776 | -0.150 | 0.000 |

NC(=O)C[C@H](Cl)C1CC1

Double bond: C2=O3

| atom | x (Å) | y (Å) | z (Å) |
| --- | --- | --- | --- |
| N1 | -1.438 | -2.638 | -1.608 |
| C2 | -0.764 | -2.152 | -0.532 |
| O3 | -0.765 | -2.703 | 0.551 |
| C4 | 0.041 | -0.890 | -0.768 |
| C5 | -0.389 | 0.209 | 0.186 |
| Cl6 | -2.077 | 0.703 | -0.229 |
| C7 | 0.510 | 1.400 | 0.147 |
| C8 | 1.714 | 1.394 | 1.050 |
| C9 | 0.558 | 2.315 | 1.331 |
| H10 | -1.621 | -2.039 | -2.391 |
| H11 | -2.080 | -3.392 | -1.436 |
| H12 | -0.028 | -0.537 | -1.797 |
| H13 | 1.084 | -1.130 | -0.555 |
| H14 | -0.450 | -0.196 | 1.195 |
| H15 | 0.626 | 1.852 | -0.829 |
| H16 | 2.629 | 1.822 | 0.672 |
| H17 | 1.843 | 0.541 | 1.700 |
| H18 | -0.085 | 2.071 | 2.164 |
| H19 | 0.691 | 3.369 | 1.150 |

C(=N/CC1CC1)/c1cccs1

Double bond: C1=N2
Aromatic bonds: C7:C8, C7:S11, C8:C9, C9:C10, C10:S11

| atom | x (Å) | y (Å) | z (Å) |
| --- | --- | --- | --- |
| C1 | 0.647 | -0.782 | -1.140 |
| N2 | 0.468 | -1.032 | 0.098 |
| C3 | -0.232 | -0.084 | 0.940 |
| C4 | -0.250 | -0.542 | 2.378 |
| C5 | 0.916 | -1.292 | 2.949 |
| C6 | -0.391 | -1.999 | 2.704 |
| C7 | 0.247 | 0.370 | -1.947 |
| C8 | -0.500 | 1.501 | -1.689 |
| C9 | -0.625 | 2.349 | -2.816 |
| C10 | 0.025 | 1.861 | -3.916 |
| S11 | 0.785 | 0.374 | -3.590 |
| H12 | 1.191 | -1.543 | -1.700 |
| H13 | -1.263 | 0.032 | 0.585 |
| H14 | 0.248 | 0.899 | 0.877 |
| H15 | -0.748 | 0.148 | 3.046 |
| H16 | 1.722 | -1.526 | 2.270 |
| H17 | 1.202 | -1.083 | 3.968 |
| H18 | -0.417 | -2.682 | 1.869 |
| H19 | -0.993 | -2.272 | 3.557 |
| H20 | -0.951 | 1.720 | -0.737 |
| H21 | -1.173 | 3.279 | -2.811 |
| H22 | 0.091 | 2.304 | -4.896 |

NC(=O)[C@H]1CCC=C1Cl

Double bonds: C2=O3, C7=C8

| atom | x (Å) | y (Å) | z (Å) |
| --- | --- | --- | --- |
| N1 | 0.281 | 0.990 | 2.433 |
| C2 | 0.730 | 0.254 | 1.380 |
| O3 | 1.502 | -0.674 | 1.511 |
| C4 | 0.208 | 0.701 | 0.013 |
| C5 | 0.934 | -0.005 | -1.141 |
| C6 | 0.047 | -1.206 | -1.528 |
| C7 | -1.309 | -0.815 | -1.010 |
| C8 | -1.212 | 0.229 | -0.190 |
| Cl9 | -2.529 | 0.983 | 0.633 |
| H10 | 0.468 | 0.625 | 3.349 |
| H11 | -0.527 | 1.576 | 2.319 |
| H12 | 0.273 | 1.789 | -0.046 |
| H13 | 0.998 | 0.683 | -1.982 |
| H14 | 1.936 | -0.303 | -0.849 |
| H15 | 0.387 | -2.124 | -1.045 |
| H16 | 0.043 | -1.381 | -2.603 |
| H17 | -2.231 | -1.325 | -1.246 |

C=C[C@H](N)OC/C=C\c1ccc(C#N)cc1

Double bonds: C1=C2, C7=C8
Triple bond: C13#N14
Aromatic bonds: C9:C10, C9:C16, C10:C11, C11:C12, C12:C15, C15:C16

| atom | x (Å) | y (Å) | z (Å) |
| --- | --- | --- | --- |
| C1 | -2.941 | 0.482 | 1.227 |
| C2 | -1.969 | 1.388 | 1.288 |
| C3 | -0.986 | 1.483 | 2.415 |
| N4 | -0.879 | 2.833 | 2.866 |
| O5 | 0.302 | 1.012 | 1.984 |
| C6 | 0.364 | -0.403 | 1.868 |
| C7 | 1.773 | -0.802 | 1.564 |
| C8 | 2.260 | -1.073 | 0.346 |
| C9 | 1.537 | -0.974 | -0.931 |
| C10 | 0.613 | 0.046 | -1.183 |
| C11 | -0.056 | 0.110 | -2.395 |
| C12 | 0.199 | -0.843 | -3.383 |
| C13 | -0.489 | -0.776 | -4.638 |
| N14 | -1.046 | -0.724 | -5.653 |
| C15 | 1.136 | -1.853 | -3.154 |
| C16 | 1.801 | -1.906 | -1.940 |
| H17 | -3.091 | -0.230 | 2.029 |
| H18 | -3.617 | 0.432 | 0.387 |
| H19 | -1.827 | 2.099 | 0.481 |
| H20 | -1.313 | 0.854 | 3.249 |
| H21 | -0.599 | 3.436 | 2.103 |
| H22 | -0.173 | 2.905 | 3.586 |
| H23 | -0.318 | -0.757 | 1.090 |
| H24 | 0.052 | -0.855 | 2.817 |
| H25 | 2.441 | -0.897 | 2.411 |
| H26 | 3.285 | -1.419 | 0.275 |
| H27 | 0.439 | 0.801 | -0.430 |
| H28 | -0.767 | 0.901 | -2.588 |
| H29 | 1.337 | -2.582 | -3.926 |
| H30 | 2.530 | -2.687 | -1.764 |